Conformers (computed, isolated molecules, atoms numbered as in the SMILES, hydrogens last, machine-learned potential, ±0.4 kJ/mol):

O=C(OCS)OCCl:

conformer: shape | ΔE (kJ/mol)
1: O1-C2-O3-C4 -2°; C2-O3-C4-S5 -76°; O3-C4-S5-H11 81°; O1-C2-O6-C7 -4°; C2-O6-C7-Cl8 -84° | 0.0
2: O1-C2-O3-C4 -2°; C2-O3-C4-S5 -77°; O3-C4-S5-H11 81°; O1-C2-O6-C7 0°; C2-O6-C7-Cl8 179° | 8.7
3: O1-C2-O3-C4 0°; C2-O3-C4-S5 174°; O3-C4-S5-H11 74°; O1-C2-O6-C7 -5°; C2-O6-C7-Cl8 -84° | 10.1
4: O1-C2-O3-C4 1°; C2-O3-C4-S5 77°; O3-C4-S5-H11 -80°; O1-C2-O6-C7 177°; C2-O6-C7-Cl8 -79° | 11.7
5: O1-C2-O3-C4 -4°; C2-O3-C4-S5 -76°; O3-C4-S5-H11 80°; O1-C2-O6-C7 174°; C2-O6-C7-Cl8 -77° | 13.4

13
O=C(OCS)OCCl conformer 1, 0.0 kJ/mol
O -0.15 -0.48 0.95
C -0.09 0.21 -0.03
O -0.10 -0.20 -1.29
C -0.14 -1.63 -1.43
S 1.44 -2.44 -1.12
O 0.00 1.55 -0.05
C -0.06 2.16 1.22
Cl -1.74 2.39 1.74
H -0.38 -1.80 -2.48
H -0.91 -2.04 -0.79
H 1.32 -2.43 0.21
H 0.38 3.14 1.10
H 0.43 1.56 1.97

13
O=C(OCS)OCCl conformer 2, 8.7 kJ/mol
O -0.52 -0.88 0.42
C 0.10 -0.07 -0.23
O 1.14 0.64 0.19
C 1.50 0.41 1.56
S 0.41 1.23 2.73
O -0.15 0.26 -1.50
C -1.26 -0.45 -2.04
Cl -1.47 0.11 -3.69
H 1.53 -0.66 1.75
H 2.48 0.85 1.67
H -0.55 0.30 2.68
H -2.16 -0.23 -1.48
H -1.05 -1.51 -2.06

13
O=C(OCS)OCCl conformer 3, 10.1 kJ/mol
O 0.41 0.27 -1.30
C 0.25 -0.14 -0.19
O -0.64 0.30 0.70
C -1.43 1.39 0.21
S -2.70 1.79 1.40
O 0.94 -1.14 0.40
C 1.86 -1.79 -0.45
Cl 1.06 -3.05 -1.40
H -0.79 2.24 0.01
H -1.93 1.09 -0.71
H -1.90 2.39 2.28
H 2.31 -1.09 -1.14
H 2.58 -2.27 0.20

13
O=C(OCS)OCCl conformer 4, 11.7 kJ/mol
O 0.72 1.75 0.25
C 0.08 0.76 0.43
O -0.06 -0.25 -0.44
C 0.68 -0.07 -1.66
S 2.44 -0.39 -1.50
O -0.59 0.54 1.57
C -1.38 -0.61 1.71
Cl -2.95 -0.43 0.90
H 0.28 -0.81 -2.34
H 0.51 0.93 -2.03
H 2.73 0.79 -0.94
H -0.90 -1.49 1.29
H -1.57 -0.72 2.77

O=C(OCS)OCc1ccncc1:

1: O1-C2-O3-C4 -3°; C2-O3-C4-S5 -76°; O3-C4-S5-H16 80°; O1-C2-O6-C7 -3°; C2-O6-C7-C8 -79° | 0.0
2: O1-C2-O3-C4 2°; C2-O3-C4-S5 77°; O3-C4-S5-H16 -80°; O1-C2-O6-C7 0°; C2-O6-C7-C8 -178° | 1.0
3: O1-C2-O3-C4 3°; C2-O3-C4-S5 77°; O3-C4-S5-H16 -80°; O1-C2-O6-C7 0°; C2-O6-C7-C8 -174° | 3.4
4: O1-C2-O3-C4 0°; C2-O3-C4-S5 -177°; O3-C4-S5-H16 -75°; O1-C2-O6-C7 -4°; C2-O6-C7-C8 -82° | 9.6
5: O1-C2-O3-C4 -1°; C2-O3-C4-S5 173°; O3-C4-S5-H16 74°; O1-C2-O6-C7 -3°; C2-O6-C7-C8 -82° | 9.8

O=C(OC[SiH3])OCC(F)F:

1: O1-C2-O3-C4 0°; C2-O3-C4-Si5 178°; O1-C2-O6-C7 -2°; C2-O6-C7-C8 80°; O6-C7-C8-F9 63° | 0.0
2: O1-C2-O3-C4 -2°; C2-O3-C4-Si5 -86°; O1-C2-O6-C7 -2°; C2-O6-C7-C8 79°; O6-C7-C8-F9 62° | 1.5
3: O1-C2-O3-C4 -1°; C2-O3-C4-Si5 -86°; O1-C2-O6-C7 3°; C2-O6-C7-C8 -78°; O6-C7-C8-F9 -178° | 1.8
4: O1-C2-O3-C4 0°; C2-O3-C4-Si5 177°; O1-C2-O6-C7 0°; C2-O6-C7-C8 177°; O6-C7-C8-F9 172° | 2.0
5: O1-C2-O3-C4 -1°; C2-O3-C4-Si5 -88°; O1-C2-O6-C7 0°; C2-O6-C7-C8 180°; O6-C7-C8-F9 -69° | 3.8

18
O=C(OC[SiH3])OCC(F)F conformer 1, 0.0 kJ/mol
O 0.64 1.00 -0.84
C 0.19 0.35 0.07
O 0.42 -0.94 0.31
C 1.29 -1.57 -0.65
Si 1.52 -3.36 -0.10
O -0.62 0.81 1.03
C -0.92 2.20 0.93
C -1.98 2.46 -0.11
F -3.14 1.85 0.25
F -2.21 3.80 -0.13
H 0.84 -1.51 -1.64
H 2.24 -1.04 -0.69
H 2.40 -4.01 -1.09
H 2.15 -3.39 1.23
H 0.22 -4.04 -0.07
H -0.03 2.77 0.69
H -1.30 2.49 1.91
H -1.71 2.14 -1.11

18
O=C(OC[SiH3])OCC(F)F conformer 2, 1.5 kJ/mol
O 1.19 0.38 0.07
C 0.40 -0.25 -0.57
O -0.39 0.20 -1.53
C -0.28 1.63 -1.78
Si -1.41 2.61 -0.62
O 0.17 -1.56 -0.44
C 0.97 -2.21 0.54
C 0.46 -1.95 1.94
F -0.79 -2.46 2.07
F 1.26 -2.62 2.81
H 0.76 1.93 -1.68
H -0.58 1.75 -2.82
H -1.16 4.04 -0.86
H -2.82 2.29 -0.93
H -1.12 2.26 0.77
H 2.01 -1.87 0.48
H 0.90 -3.27 0.34
H 0.44 -0.90 2.21

18
O=C(OC[SiH3])OCC(F)F conformer 3, 1.8 kJ/mol
O -0.72 0.39 -0.61
C 0.08 0.03 0.21
O 1.36 0.36 0.27
C 1.81 1.24 -0.79
Si 2.31 0.26 -2.33
O -0.18 -0.79 1.24
C -1.52 -1.28 1.28
C -2.47 -0.24 1.83
F -3.70 -0.81 1.88
F -2.12 0.09 3.09
H 1.02 1.96 -1.02
H 2.66 1.76 -0.37
H 2.68 1.23 -3.38
H 3.47 -0.58 -2.01
H 1.19 -0.58 -2.78
H -1.50 -2.12 1.97
H -1.85 -1.59 0.30
H -2.52 0.66 1.23

18
O=C(OC[SiH3])OCC(F)F conformer 4, 2.0 kJ/mol
O 0.20 -0.72 -1.58
C 0.10 -0.24 -0.48
O -0.95 0.42 0.00
C -2.06 0.53 -0.92
Si -3.46 1.39 -0.01
O 1.04 -0.27 0.47
C 2.22 -0.95 0.08
C 3.18 -0.82 1.24
F 4.26 -1.60 0.98
F 3.61 0.45 1.35
H -1.73 1.09 -1.80
H -2.35 -0.46 -1.26
H -4.59 1.51 -0.95
H -3.86 0.58 1.16
H -3.03 2.73 0.43
H 2.66 -0.51 -0.81
H 2.01 -2.01 -0.11
H 2.74 -1.12 2.19

O=C(OC[SiH3])OCC1CC1:

1: O1-C2-O3-C4 -1°; C2-O3-C4-Si5 178°; O1-C2-O6-C7 -4°; C2-O6-C7-C8 -93°; O6-C7-C8-C9 155° | 0.0
2: O1-C2-O3-C4 -1°; C2-O3-C4-Si5 177°; O1-C2-O6-C7 -1°; C2-O6-C7-C8 -78°; O6-C7-C8-C9 -76° | 0.4
3: O1-C2-O3-C4 -2°; C2-O3-C4-Si5 -85°; O1-C2-O6-C7 2°; C2-O6-C7-C8 77°; O6-C7-C8-C9 145° | 1.9
4: O1-C2-O3-C4 -1°; C2-O3-C4-Si5 -87°; O1-C2-O6-C7 -3°; C2-O6-C7-C8 -93°; O6-C7-C8-C9 156° | 1.9
5: O1-C2-O3-C4 1°; C2-O3-C4-Si5 85°; O1-C2-O6-C7 -1°; C2-O6-C7-C8 178°; O6-C7-C8-C9 -82° | 3.4